**Calculated acidities of CS(=O)(=O)Oc1ccccc1 (methylsulfonyloxybenzene) (isolated molecules, 298.15 K, ±0.5 kcal/mol)**

| ion formed | atom | deprotonation enthalpy (kcal/mol) |
| --- | --- | --- |
| [CH2-]S(=O)(=O)Oc1ccccc1 | C | 355.5 |